## Reaction thermochemistry (calculated, gas phase, 298.15 K, ±1.8 to 5 kJ/mol)

| reaction | ΔH (kJ/mol) |
| --- | --- |
| O=CCC([SiH3])Cc1ccc([N+](=O)[O-])cc1 + O (water) → O=[N+]([O-])c1ccc(CC([SiH3])CC(O)O)cc1 | -27 |
| O=CCC([SiH3])Cc1ccc([N+](=O)[O-])cc1 + ClCl (chlorine) → O=CCC([SiH3])Cc1ccc([N+](=O)[O-])cc1Cl + Cl (hydrogen chloride) | -120 |
| O=CCC([SiH3])Cc1ccc([N+](=O)[O-])cc1 + ClCl (chlorine) → O=CCC([SiH3])(Cl)Cc1ccc([N+](=O)[O-])cc1 + Cl (hydrogen chloride) | -123 |
| O=CCC([SiH3])Cc1ccc([N+](=O)[O-])cc1 + C (methane) → CCC=O (propanal) + O=[N+]([O-])c1ccc(CC[SiH3])cc1 | 9 |
| C=CC1CC(NC(C)=O)CCC1=O + ClCl (chlorine) → C=CC1CC(NC(C)=O)C(Cl)CC1=O + Cl (hydrogen chloride) | -130 |
| C=CC1CC(NC(C)=O)CCC1=O + NO (hydroxylamine) → C=CC1CC(NC(C)=O)CCC1=NO + O (water) | -49 |
| C=CC1CC(NC(C)=O)CCC1=O + ClCl (chlorine) → C=CC1CC(Cl)(NC(C)=O)CCC1=O + Cl (hydrogen chloride) | -128 |
| C=CC1CC(NC(C)=O)CCC1=O + C=CC=C (1,3-butadiene) → CC(=O)NC1CCC(=O)C(C2CC=CCC2)C1 | -167 |
| COC(=O)CCCCCC=O + NO (hydroxylamine) → COC(=O)CCCCCC=NO + O (water) | -50 |
| COC(=O)CCCCCC=O + CO (methanol) → COC(=O)CCCCCC(O)OC | -48 |
| COC(=O)CCCCCC=O + C (methane) → CCC(=O)OC + CCCCC=O | 12 |
| COC(=O)CCCCCC=O + O (water) → COC(=O)CCCCCC(O)O | -27 |
| COc1cccc2ccc(-c3ccccc3)cc12 + ClCl (chlorine) → ClCOc1cccc2ccc(-c3ccccc3)cc12 + Cl (hydrogen chloride) | -125 |
| COc1cccc2ccc(-c3ccccc3)cc12 + ClCl (chlorine) → COc1c(Cl)ccc2ccc(-c3ccccc3)cc12 + Cl (hydrogen chloride) | -108 |
| COc1cccc2ccc(-c3ccccc3)cc12 + ClCl (chlorine) → COc1cccc2ccc(-c3cccc(Cl)c3)cc12 + Cl (hydrogen chloride) | -124 |
| COc1cccc2ccc(-c3ccccc3)cc12 + O[N+](=O)[O-] (nitric acid) → COc1cccc2c([N+](=O)[O-])cc(-c3ccccc3)cc12 + O (water) | -114 |
| COCCCC#N + O (water) → COCCCC(N)=O | -70 |
| COCCCC#N + C (methane) → CC#N (acetonitrile) + CCCOC | 13 |
| COCCCC#N + ClCl (chlorine) → COCC(Cl)CC#N + Cl (hydrogen chloride) | -119 |
| COCCCC#N + C (methane) → CCCC#N + COC (dimethyl ether) | 27 |
| O=C(C=C(O)S)Cc1ccco1 + C (methane) → CC=C(O)S + O=CCc1ccco1 | 97 |
| O=C(C=C(O)S)Cc1ccco1 + C#N (hydrogen cyanide) → N#CC(O)(C=C(O)S)Cc1ccco1 | 13 |
| O=C(C=C(O)S)Cc1ccco1 + CO (methanol) → COC(O)(C=C(O)S)Cc1ccco1 | 8 |
| O=C(C=C(O)S)Cc1ccco1 + Cl (hydrogen chloride) → O=C(Cc1ccco1)CC(O)(S)Cl | 1 |
| C=CCCN=C(Cc1ccc([N+](=O)[O-])cc1)OC + BrBr (bromine) → COC(Cc1ccc([N+](=O)[O-])cc1)=NCCC(Br)CBr | -130 |
| C=CCCN=C(Cc1ccc([N+](=O)[O-])cc1)OC + Cl (hydrogen chloride) → COC(Cc1ccc([N+](=O)[O-])cc1)=NCCC(C)Cl | -83 |
| C=CCCN=C(Cc1ccc([N+](=O)[O-])cc1)OC + C=CC=C (1,3-butadiene) → COC(Cc1ccc([N+](=O)[O-])cc1)=NCCC1CC=CCC1 | -162 |
| C=CCCN=C(Cc1ccc([N+](=O)[O-])cc1)OC + [H][H] (hydrogen) → CCCCN=C(Cc1ccc([N+](=O)[O-])cc1)OC | -128 |
| CC(C)c1ccc2c(C#N)c[nH]c2c1 + ClCl (chlorine) → CC(C)c1ccc2c(C#N)c(Cl)[nH]c2c1 + Cl (hydrogen chloride) | -110 |
| CC(C)c1ccc2c(C#N)c[nH]c2c1 + C (methane) → C#N (hydrogen cyanide) + Cc1c[nH]c2cc(C(C)C)ccc12 | 47 |
| CC(C)c1ccc2c(C#N)c[nH]c2c1 + O (water) → CC(C)c1ccc2c(C(N)=O)c[nH]c2c1 | -70 |
| CC(C)c1ccc2c(C#N)c[nH]c2c1 + O[N+](=O)[O-] (nitric acid) → CC(C)c1ccc2c(C#N)c[nH]c2c1[N+](=O)[O-] + O (water) | -120 |
| COC(C)C + ClCl (chlorine) → CC(C)OCCl + Cl (hydrogen chloride) | -137 |
| COC(C)C + C (methane) → CC (ethane) + CCOC | 23 |
| COC(C)C + ClCl (chlorine) → COC(C)(C)Cl + Cl (hydrogen chloride) | -148 |
| COC=CC1CO1 + [H][H] (hydrogen) → COCCC1CO1 | -110 |
| COC=CC1CO1 + C (methane) → C=COC (methyl vinyl ether) + CC1CO1 (methyloxirane) | 12 |
| COC=CC1CO1 + BrBr (bromine) → COC(Br)C(Br)C1CO1 | -116 |
| COC=CC1CO1 + Cl (hydrogen chloride) → COCC(Cl)C1CO1 | -45 |
| NCCOC(=O)c1cccc(C(=O)O)c1 + ClCl (chlorine) → NC(Cl)COC(=O)c1cccc(C(=O)O)c1 + Cl (hydrogen chloride) | -141 |
| NCCOC(=O)c1cccc(C(=O)O)c1 + ClCl (chlorine) → NCCOC(=O)c1cccc(C(=O)O)c1Cl + Cl (hydrogen chloride) | -76 |
| NCCOC(=O)c1cccc(C(=O)O)c1 + ClCl (chlorine) → NCC(Cl)OC(=O)c1cccc(C(=O)O)c1 + Cl (hydrogen chloride) | -127 |
| NCCOC(=O)c1cccc(C(=O)O)c1 + O[N+](=O)[O-] (nitric acid) → NCCOC(=O)c1cc(C(=O)O)ccc1[N+](=O)[O-] + O (water) | -97 |